Electron affinities of radicals, calculated (isolated molecules, 298.15 K, ±0.02 eV)

radical                    anion                       electron affinity (eV)
CS(=O)[C](Br)CC1CCC1       CS(=O)[C-](Br)CC1CCC1       1.985
[CH2]S(=O)C(Br)CC1CCC1     [CH2-]S(=O)C(Br)CC1CCC1     2.059
[CH2]S(=O)CC(Br)P(C)C      [CH2-]S(=O)CC(Br)P(C)C      2.096
CP(C)C(Br)C[O]             CP(C)C(Br)C[O-]             2.579
[CH2]S(=O)(=O)CC(Cl)Br     [CH2-]S(=O)(=O)CC(Cl)Br     2.645
[CH2]S(=O)(=O)CC(Br)C(F)F  [CH2-]S(=O)(=O)CC(Br)C(F)F  2.846